Geometry (computed, isolated molecules, Å, at the energy minimum)

O=CN1C[C@H](Cc2ccccc2)CC1=O, C12H13NO2

28
O=CN1C[C@H](Cc2ccccc2)CC1=O
C 1.831 0.707 0.726
C 1.430 -0.395 -0.027
H 0.340 0.790 -1.432
H -3.126 3.017 -0.484
C -2.633 2.350 0.230
C 3.262 -0.689 2.072
H -2.811 -1.272 -1.800
C 1.964 -1.647 0.284
H 0.741 -0.820 -2.004
C -1.588 0.089 0.397
O -3.074 1.529 -2.469
C 2.740 0.563 1.770
H -0.850 0.510 1.075
H 1.669 -2.511 -0.300
H -2.313 -0.472 0.987
H -0.903 -1.804 -0.410
H 3.279 -2.771 1.549
N -2.260 1.152 -0.339
C -1.971 -0.579 -1.873
O -2.423 2.618 1.389
C 2.872 -1.795 1.324
C 0.414 -0.258 -1.127
C -0.977 -0.764 -0.724
H 3.969 -0.802 2.882
H 3.040 1.429 2.344
H 1.430 1.685 0.494
H -1.536 -0.676 -2.865
C -2.517 0.819 -1.669

Rotational constants (GHz): 1.190, 0.351, 0.295

NC(=O)[C@H]1C[C@H](C=O)OC1=O, C6H7NO4

18
NC(=O)[C@H]1C[C@H](C=O)OC1=O
H 1.338 3.455 0.998
O 0.337 -3.135 -1.095
C 0.473 0.375 0.023
C -0.610 -2.397 -1.187
H -0.185 -0.688 1.768
C -0.814 0.748 -0.695
O 1.498 1.183 2.019
H 1.216 0.202 -0.762
H 0.428 2.904 -0.375
N 1.046 2.706 0.396
H -1.798 -1.946 0.520
O -1.659 -0.307 -0.694
H -1.243 -2.365 -2.090
C -1.034 -1.449 -0.078
O -1.099 1.790 -1.215
H 0.942 -1.628 0.786
C 0.126 -0.913 0.751
C 1.040 1.464 0.931

Rotational constants (GHz): 1.938, 0.809, 0.637

NC(=O)[C@H]1C[C@@H](C=O)OC1=O, C6H7NO4

18
NC(=O)[C@H]1C[C@@H](C=O)OC1=O
H 3.114 0.360 0.357
H -2.524 -0.306 -2.863
C 0.338 -0.835 0.614
O -1.206 -1.906 -1.469
O -0.743 2.214 -0.842
C -0.289 1.326 -0.179
C 1.118 0.285 1.306
H 0.792 0.445 2.333
H -1.657 0.013 0.735
H 0.924 -1.281 -0.190
C -0.836 -0.079 0.016
H 0.057 -1.623 1.303
N -2.195 0.070 -1.992
C -1.412 -0.732 -1.238
H -2.112 1.069 -1.884
C 2.604 0.033 1.279
O 0.845 1.471 0.540
O 3.183 -0.524 2.175

Rotational constants (GHz): 2.114, 0.730, 0.572

CO[C@H]1CCCN[C@H]1NC(=O)[C@]12CCCS[C@H]1NCN2, C13H24N4O2S

44
CO[C@H]1CCCN[C@H]1NC(=O)[C@]12CCCS[C@H]1NCN2
C 0.816 1.434 -2.185
H -2.946 -1.188 0.541
C 0.198 2.362 0.157
C -1.982 -1.099 2.351
H -0.538 2.162 0.943
H 0.957 4.043 -0.689
H -1.566 -0.084 2.265
C 1.122 -3.328 -1.047
H 0.953 -2.863 2.802
H -0.445 -3.682 0.969
H 1.072 2.415 -2.592
H 2.140 -3.464 -1.403
H -1.909 4.068 -0.246
H 3.687 1.147 -0.268
C -1.061 3.929 -0.921
H -2.152 2.319 -1.678
H 1.913 -0.240 -1.319
H 3.019 2.596 -1.011
H -1.478 -2.946 3.295
N -2.240 -1.703 1.050
C 2.095 0.767 -1.697
C -1.083 0.405 -0.850
N -1.209 2.688 -1.710
C 0.275 -2.163 2.314
H 0.637 -4.305 -0.966
H -0.983 4.803 -1.564
O -2.232 0.241 -1.250
C -1.066 -1.797 0.213
H 0.477 -0.305 0.252
H 2.778 0.669 -2.544
H 0.371 0.877 -3.012
C -0.023 -2.672 0.915
O 1.208 -2.701 0.216
H 0.806 -1.209 2.236
H -1.387 -2.255 -0.722
C -0.302 1.684 -1.151
S 1.745 1.772 0.860
C -1.008 -1.977 3.117
N 0.152 3.791 -0.125
H 0.572 -2.719 -1.769
H -0.781 -1.533 4.086
N -0.437 -0.522 -0.119
C 2.767 1.607 -0.625
H -2.930 -1.022 2.880

Rotational constants (GHz): 0.474, 0.247, 0.224

CS(=O)(=O)C[C@H](F)CCl, C4H8ClFO2S

17
CS(=O)(=O)C[C@H](F)CCl
F 1.643 -0.058 0.503
H 0.625 -2.243 0.416
H -0.801 -3.272 0.080
H -0.799 0.501 1.134
H 2.293 2.314 -0.182
C 1.224 2.201 -0.032
C 0.829 0.763 -0.267
H 1.026 0.520 -1.313
C -0.455 -2.318 0.473
C -0.615 0.466 0.062
H 0.688 2.848 -0.721
O -0.640 -1.251 -1.891
H -0.814 -2.175 1.488
H -1.274 1.185 -0.427
S -1.186 -1.100 -0.572
Cl 0.859 2.751 1.620
O -2.603 -1.133 -0.369

Rotational constants (GHz): 2.365, 0.603, 0.575

O/N=C\c1cc(/C=N/OC(F)F)on1, C6H5F2N3O3

19
O/N=C\c1cc(/C=N/OC(F)F)on1
C 2.523 1.706 -1.996
C -3.226 -1.487 2.156
O 2.049 -1.184 -0.039
H 0.362 3.695 -2.459
N 2.777 -0.325 -0.828
H 3.558 1.587 -2.283
O -1.989 -2.026 1.868
C 0.798 -0.699 0.096
N -1.298 -1.111 1.068
C 0.669 0.469 -0.584
H 0.288 -2.406 1.373
N 1.961 2.761 -2.450
O 0.629 2.868 -2.052
C 1.958 0.658 -1.152
F -3.124 -0.592 3.153
H -3.675 -1.008 1.291
H -0.196 1.096 -0.667
F -3.972 -2.501 2.593
C -0.091 -1.500 0.913

Rotational constants (GHz): 1.534, 0.247, 0.218